**Tautomeric equilibria, computed (gas phase, 298.15 K, from a machine-learned potential, ±0.6 kcal/mol)**

tautomer A,tautomer B,ΔH (A to B) (kcal/mol),ΔG (A to B) (kcal/mol),B at equilibrium (%)
OCCC#Cc1nnnc(O)c1NO,O=NC1=C(C#CCCO)NNNC1=O,22.2,21.2,<1
OCCC#Cc1nnnc(O)c1NO,O=NC1C(O)=NNN=C1C#CCCO,20.4,19.2,<1
OCCC#Cc1nnnc(O)c1NO,O=c1[nH]nnc(C#CCCO)c1NO,-8.5,-8.3,>99
CC(=O)NCC(CCC=O)[N+](=O)[O-],CC(O)=NCC(CCC=O)[N+](=O)[O-],13.5,12.7,<1
CC(=O)NCC(CCC=O)[N+](=O)[O-],CC(=O)NCC(CC=CO)[N+](=O)[O-],9.0,8.0,<1
CC(=O)NCC(CCC=O)[N+](=O)[O-],C=C(O)NCC(CCC=O)=[N+]([O-])O,38.4,38.6,<1
CC(=O)NCC(CCC=O)[N+](=O)[O-],CC(O)=NCC(CC=CO)=[N+]([O-])O,29.9,31.1,<1
N#Cc1ccc(-c2cc(-c3ccco3)[nH]n2)cc1,N#Cc1ccc(-c2cc(-c3ccco3)n[nH]2)cc1,2.0,2.0,3
CSC1CC(O)OC1=O,CSC1=C(O)OC(O)C1,20.8,20.0,<1
CC(C)(C)CNC(=O)Cc1ccccc1,CC(C)(C)CNC(O)=Cc1ccccc1,23.0,23.1,<1
CC(C)(C)CNC(=O)Cc1ccccc1,CC(C)(C)CN=C(O)Cc1ccccc1,15.0,15.4,<1